Enthalpies of isomers (computed, gas phase, 298.15 K, machine-learned potential, ±0.3 kcal/mol)

C13H16O2:

{"isomer": "c1ccc(O[C@H]2CC[C@H]([C@H]3CO3)C2)cc1", "delta_h_relative_to_the_lowest_isomer_listed_kcal_per_mol": 0.3}
{"isomer": "c1ccc(O[C@H]2CC[C@H]([C@@H]3CO3)C2)cc1", "delta_h_relative_to_the_lowest_isomer_listed_kcal_per_mol": 0.2}
{"isomer": "c1ccc(O[C@H]2CC[C@@H]([C@@H]3CO3)C2)cc1", "delta_h_relative_to_the_lowest_isomer_listed_kcal_per_mol": 0.1}
{"isomer": "c1ccc(O[C@H]2CC[C@@H]([C@H]3CO3)C2)cc1", "delta_h_relative_to_the_lowest_isomer_listed_kcal_per_mol": 0.0}

C17H20F2N2O:

{"isomer": "FC(F)[C@H](O[C@@H]1CCCCCN1)c1cncc2ccccc12", "delta_h_relative_to_the_lowest_isomer_listed_kcal_per_mol": 1.8}
{"isomer": "FC(F)[C@H](O[C@H]1CCCCCN1)c1cncc2ccccc12", "delta_h_relative_to_the_lowest_isomer_listed_kcal_per_mol": 0.0}